A relaxed molecule, calculated positions (Å). Atoms in the order of the SMILES, hydrogens last

atom x y z
C1 2.184 1.084 -0.844
O2 1.803 -0.281 -0.596
C3 0.625 -0.394 -0.053
C4 -0.460 -0.505 0.459
C5 -1.792 -0.701 1.033
O6 -2.834 -0.660 0.070
H7 3.175 1.042 -1.281
H8 2.205 1.636 0.093
H9 1.480 1.544 -1.534
H10 -2.012 0.093 1.743
H11 -1.808 -1.647 1.579
H12 -2.567 -1.211 -0.668

SMILES: COC#CCO